Deprotonation enthalpies of N#CCC=CC=CC=O, calculated (isolated molecules, 298.15 K, ±2 kJ/mol)

| ion formed | atom | deprotonation enthalpy (kJ/mol) |
| --- | --- | --- |
| N#C[CH-]C=CC=CC=O | C | 1373 |